# Computed acidities of C=C(C)CC(C(=O)O)c1ccc(C(F)(F)F)cc1 (isolated molecules, 298.15 K, ±0.7 kcal/mol)

ion formed	atom	deprotonation enthalpy (kcal/mol)
C=C(C)CC(C(=O)[O-])c1ccc(C(F)(F)F)cc1	O	332.4
C=C(C)C[C-](C(=O)O)c1ccc(C(F)(F)F)cc1	C	340.2